Effects of one substituent (computed, gas phase, 298.15 K, ±2 kJ/mol)

**Bond dissociation enthalpy**

substituent: molecule | product | bond dissociation enthalpy (kJ/mol)
aminomethyl: NCc1ccc(-c2ccccc2)cc1 | NCc1[c]cc(-c2ccccc2)cc1 + [H] | 470.1
isopropyl: CC(C)c1ccc(-c2ccccc2)cc1 | CC(C)c1[c]cc(-c2ccccc2)cc1 + [H] | 470.5
H: biphenyl (c1ccc(-c2ccccc2)cc1) | [c]1cccc(-c2ccccc2)c1 + [H] | 471.1
mercapto: Sc1ccc(-c2ccccc2)cc1 | Sc1[c]cc(-c2ccccc2)cc1 + [H] | 471.8
acetoxy: CC(=O)Oc1ccc(-c2ccccc2)cc1 | CC(=O)Oc1[c]cc(-c2ccccc2)cc1 + [H] | 475.2
methoxycarbonyl: COC(=O)c1ccc(-c2ccccc2)cc1 | COC(=O)c1[c]cc(-c2ccccc2)cc1 + [H] | 475.4
carboxy: O=C(O)c1ccc(-c2ccccc2)cc1 | O=C(O)c1[c]cc(-c2ccccc2)cc1 + [H] | 476.0

substituent: molecule | product | bond dissociation enthalpy (kJ/mol)
bromo: O=C1CC(Br)CN1 | O=C1[CH]C(Br)CN1 + [H] | 394.7
methylthio: CSC1CNC(=O)C1 | CSC1[CH]C(=O)NC1 + [H] | 395.2
tert-butyl: CC(C)(C)C1CNC(=O)C1 | CC(C)(C)C1[CH]C(=O)NC1 + [H] | 397.5
methylsulfonyl: CS(=O)(=O)C1CNC(=O)C1 | CS(=O)(=O)C1[CH]C(=O)NC1 + [H] | 397.7
H: O=C1CCCN1 | O=C1[CH]CCN1 + [H] | 399.4
phenyl: O=C1CC(c2ccccc2)CN1 | O=C1[CH]C(c2ccccc2)CN1 + [H] | 400.2
acetyl: CC(=O)C1CNC(=O)C1 | CC(=O)C1[CH]C(=O)NC1 + [H] | 400.2
mercapto: O=C1CC(S)CN1 | O=C1[CH]C(S)CN1 + [H] | 400.6
carbamoyl: NC(=O)C1CNC(=O)C1 | NC(=O)C1[CH]C(=O)NC1 + [H] | 400.9
cyclopropyl: O=C1CC(C2CC2)CN1 | O=C1[CH]C(C2CC2)CN1 + [H] | 401.3
aminomethyl: NCC1CNC(=O)C1 | NCC1[CH]C(=O)NC1 + [H] | 401.4
methyl: CC1CNC(=O)C1 | CC1[CH]C(=O)NC1 + [H] | 401.4
ethyl: CCC1CNC(=O)C1 | CCC1[CH]C(=O)NC1 + [H] | 401.4
benzyl: O=C1CC(Cc2ccccc2)CN1 | O=C1[CH]C(Cc2ccccc2)CN1 + [H] | 401.5
isopropyl: CC(C)C1CNC(=O)C1 | CC(C)C1[CH]C(=O)NC1 + [H] | 401.5
formyl: O=CC1CNC(=O)C1 | O=CC1[CH]C(=O)NC1 + [H] | 401.5
hydroxymethyl: O=C1CC(CO)CN1 | O=C1[CH]C(CO)CN1 + [H] | 402.1
chloro: O=C1CC(Cl)CN1 | O=C1[CH]C(Cl)CN1 + [H] | 402.1
vinyl: C=CC1CNC(=O)C1 | C=CC1[CH]C(=O)NC1 + [H] | 402.4
methoxycarbonyl: COC(=O)C1CNC(=O)C1 | COC(=O)C1[CH]C(=O)NC1 + [H] | 402.4
amino: NC1CNC(=O)C1 | NC1[CH]C(=O)NC1 + [H] | 402.5
carboxy: O=C1CC(C(=O)O)CN1 | O=C1[CH]C(C(=O)O)CN1 + [H] | 403.0
trifluoromethyl: O=C1CC(C(F)(F)F)CN1 | O=C1[CH]C(C(F)(F)F)CN1 + [H] | 406.2
ethynyl: C#CC1CNC(=O)C1 | C#CC1[CH]C(=O)NC1 + [H] | 406.5
acetamido: CC(=O)NC1CNC(=O)C1 | CC(=O)NC1[CH]C(=O)NC1 + [H] | 406.7
hydroxy: O=C1CC(O)CN1 | O=C1[CH]C(O)CN1 + [H] | 406.8
dimethylamino: CN(C)C1CNC(=O)C1 | CN(C)C1[CH]C(=O)NC1 + [H] | 407.0
nitro: O=C1CC([N+](=O)[O-])CN1 | O=C1[CH]C([N+](=O)[O-])CN1 + [H] | 407.6
methoxy: COC1CNC(=O)C1 | COC1[CH]C(=O)NC1 + [H] | 408.1
acetoxy: CC(=O)OC1CNC(=O)C1 | CC(=O)OC1[CH]C(=O)NC1 + [H] | 408.4
cyano: N#CC1CNC(=O)C1 | N#CC1[CH]C(=O)NC1 + [H] | 408.8
fluoro: O=C1CC(F)CN1 | O=C1[CH]C(F)CN1 + [H] | 411.0

**Deprotonation enthalpy**

substituent: molecule | product | deprotonation enthalpy (kJ/mol)
cyanomethyl: N#CCC(O)C(=O)Cc1ccc(Cl)cc1 | N#CCC(O)C(=O)[CH-]c1ccc(Cl)cc1 | 1371.2
bromo: O=C(Cc1ccc(Cl)cc1)C(O)Br | O=C([CH-]c1ccc(Cl)cc1)C(O)Br | 1373.2
methoxycarbonyl: COC(=O)C(O)C(=O)Cc1ccc(Cl)cc1 | COC(=O)C(O)C(=O)[CH-]c1ccc(Cl)cc1 | 1391.3
silyl: O=C(Cc1ccc(Cl)cc1)C(O)[SiH3] | O=C([CH-]c1ccc(Cl)cc1)C(O)[SiH3] | 1398.9
isopropenyl: C=C(C)C(O)C(=O)Cc1ccc(Cl)cc1 | C=C(C)C(O)C(=O)[CH-]c1ccc(Cl)cc1 | 1401.8
H: O=C(CO)Cc1ccc(Cl)cc1 | O=C([CH-]c1ccc(Cl)cc1)CO | 1408.1